# Binding of pairs of molecules (calculated, isolated molecules, best geometry found, against the relaxed molecules far apart, from a machine-learned potential, ±0.4 kJ/mol)

pair: energy gained on contact (kJ/mol)
C=C(C)/C=C/P with C#C: 10

19
C=C(C)/C=C/P and C#C, energy gained on contact 10 kJ/mol
C 1.6112 -0.6749 1.8336
C 0.8945 -0.8332 0.7103
C 1.5493 -1.0162 -0.6260
C -0.5653 -0.8088 0.7827
C -1.3900 -0.9081 -0.2729
P -3.1981 -1.0011 -0.1864
H 2.6916 -0.6770 1.8159
H 1.1252 -0.5391 2.7902
H 1.2431 -1.9575 -1.0841
H 2.6317 -1.0178 -0.5239
H 1.2727 -0.2126 -1.3103
H -0.9874 -0.6872 1.7757
H -0.9678 -1.0391 -1.2639
H -3.4836 0.2172 -0.8450
H -3.3428 -0.4596 1.1095
C 0.0014 2.4588 -0.8423
C 0.4565 3.3510 -1.5098
H -0.3987 1.6635 -0.2590
H 0.8565 4.1417 -2.0942